Distorted molecules, calculated positions (Å), displacements from the relaxed shape (Å), forces (eV/Å, ±0.009) and work on the way back, half of force times distance (eV). Atoms in the order of the SMILES, hydrogens last

# CSCC(=O)C[C@H](O)c1ccc([N+](=O)[O-])cc1

atom x y z dx dy dz Fx Fy Fz work
C1 1.538 -0.922 -4.539 -0.052 -0.046 0.019 3.564 0.039 0.535 0.088
S2 0.910 0.607 -3.958 0.084 -0.041 0.020 -1.526 0.241 0.300 0.066
C3 -0.796 0.010 -3.572 0.019 -0.003 -0.024 -0.472 1.426 -0.402 0.002
C4 -0.672 -0.840 -2.386 -0.008 0.008 -0.063 0.383 2.438 3.043 0.088
O5 -0.523 -2.008 -2.381 -0.011 0.043 0.044 0.223 -3.720 -1.334 0.111
C6 -0.623 -0.161 -0.993 0.039 -0.018 -0.005 -0.455 -0.202 -2.530 0.001
C7 -0.022 -0.932 0.066 0.048 0.063 -0.068 -0.348 -2.942 3.847 0.232
O8 -0.846 -2.119 0.377 -0.011 0.044 0.042 0.583 -1.084 -3.699 0.105
C9 0.013 -0.213 1.475 0.040 -0.005 0.058 -0.367 -0.835 -4.225 0.128
C10 0.855 0.816 1.519 -0.056 0.002 -0.046 1.089 2.384 4.031 0.121
C11 0.959 1.629 2.737 0.015 0.042 0.022 1.046 -0.844 -4.412 0.058
C12 0.052 1.432 3.634 0.029 0.118 -0.083 -5.040 -3.677 5.145 0.504
N13 0.067 2.115 5.023 0.019 -0.010 0.084 -0.401 0.378 -3.944 0.171
O14 -0.816 1.870 5.808 -0.054 0.012 -0.006 0.191 -0.217 0.826 0.009
O15 0.857 3.030 5.014 -0.020 0.009 0.004 0.777 0.807 1.581 0.001
C16 -0.962 0.351 3.583 -0.050 0.052 -0.021 5.804 2.146 -5.788 0.029
C17 -0.930 -0.439 2.436 0.003 0.025 -0.007 -2.441 -0.794 2.231 0.021
H18 1.022 -1.314 -5.384 -0.042 -0.059 0.047 -0.216 -0.101 -0.705 0.009
H19 2.649 -0.596 -4.782 0.039 0.024 0.053 -2.123 -1.005 0.027 0.053
H20 1.633 -1.696 -3.757 0.028 -0.063 0.021 -0.252 0.405 -0.287 0.019
H21 -1.246 -0.551 -4.371 -0.022 0.013 0.003 0.209 -0.239 -0.617 0.005
H22 -1.458 0.889 -3.400 -0.024 0.002 -0.051 0.652 -0.455 0.098 0.011
H23 -1.632 0.026 -0.786 0.068 -0.074 -0.046 -1.662 0.545 0.645 0.092
H24 -0.137 0.739 -1.139 -0.012 -0.063 -0.051 0.958 2.127 -0.052 0.071
H25 0.982 -1.301 -0.162 0.025 -0.039 -0.019 0.048 0.288 -0.134 0.004
H26 -0.855 -2.649 -0.540 -0.033 -0.020 -0.031 0.018 1.709 2.961 0.063
H27 1.589 1.006 0.820 -0.039 0.001 0.043 1.182 0.210 -1.718 0.060
H28 1.648 2.403 2.823 -0.013 0.022 -0.026 1.193 1.000 0.110 -0.002
H29 -1.551 0.188 4.323 0.051 0.069 -0.091 -3.745 -0.837 4.546 0.331
H30 -1.705 -1.244 2.338 -0.059 0.022 0.008 1.127 0.811 -0.076 0.025

Sum of the work: 2.474 eV. Energy above the relaxed shape: 2.472 eV

# C#CC[C@H](C=C)OC/C=C/[C@H]1CO1

atom x y z dx dy dz Fx Fy Fz work
C1 3.339 1.840 -2.131 -0.009 -0.013 -0.024 -1.491 -0.279 2.737 0.024
C2 2.730 1.713 -1.064 0.011 -0.010 0.023 0.903 0.154 -2.522 0.025
C3 1.900 1.519 0.125 -0.033 -0.027 -0.003 1.623 0.570 0.711 0.036
C4 0.435 1.320 -0.142 -0.013 -0.020 0.022 0.230 0.033 -1.462 0.018
C5 -0.146 2.559 -0.783 0.031 0.008 0.002 -1.165 -1.349 -1.425 0.025
C6 -0.782 2.526 -1.983 -0.019 -0.025 -0.003 0.643 0.704 0.732 0.016
O7 -0.126 1.027 1.084 0.016 -0.035 -0.018 -0.980 -0.026 1.535 0.021
C8 -1.461 0.508 1.031 -0.022 -0.001 0.029 1.408 0.385 -4.297 0.078
C9 -1.467 -0.941 0.709 -0.022 0.027 -0.039 1.770 -1.191 0.646 0.048
C10 -0.361 -1.734 0.770 0.000 0.007 0.005 -0.702 0.660 -0.238 -0.002
C11 -0.409 -3.203 0.517 -0.005 -0.002 -0.016 -0.216 0.461 0.263 0.002
C12 -0.979 -4.137 1.497 0.024 -0.020 -0.016 -1.659 3.608 0.653 0.061
O13 -1.708 -3.751 0.310 -0.022 0.030 0.005 0.424 -0.442 0.083 0.011
H14 3.889 1.992 -3.013 -0.019 0.021 -0.012 0.251 0.038 -0.372 0.000
H15 2.321 0.683 0.692 0.026 0.004 0.010 -0.277 -0.122 -0.065 0.004
H16 2.068 2.395 0.785 0.025 -0.019 0.005 -0.363 -0.322 -0.261 0.002
H17 0.327 0.452 -0.817 0.001 -0.030 0.016 -0.065 0.339 -0.034 0.005
H18 -0.141 3.446 -0.195 -0.011 -0.012 -0.003 0.126 0.613 0.343 0.005
H19 -1.195 3.472 -2.382 0.001 0.023 0.015 0.187 -0.824 0.103 0.009
H20 -0.809 1.618 -2.600 0.004 -0.031 -0.024 -0.069 0.479 0.351 0.012
H21 -2.004 1.038 0.172 0.009 0.018 -0.050 0.369 -0.424 1.318 0.035
H22 -1.904 0.699 1.930 0.031 -0.020 -0.022 -1.225 0.654 2.351 0.051
H23 -2.410 -1.395 0.501 -0.001 0.027 -0.044 -0.550 -0.285 -0.150 0.000
H24 0.630 -1.294 0.950 0.017 0.015 -0.011 -0.533 -0.200 0.032 0.006
H25 0.366 -3.586 -0.127 -0.011 0.019 -0.025 0.067 -0.135 -0.260 -0.002
H26 -0.687 -5.105 1.586 -0.028 0.037 0.011 0.842 -2.684 -0.095 0.062
H27 -1.417 -3.679 2.412 0.018 0.013 0.002 0.453 -0.417 -0.677 -0.001

Sum of the work: 0.553 eV. Energy above the relaxed shape: 0.540 eV

# C[S@](=O)C1=C[C@@H]1C(F)F

atom x y z dx dy dz Fx Fy Fz work
C1 0.955 1.891 -0.436 0.000 0.000 0.000 -0.077 0.160 -0.128 0.000
S2 0.758 0.729 -1.797 0.000 0.000 0.000 -2.593 1.704 -2.854 0.000
O3 -0.209 1.420 -2.896 -0.087 0.063 -0.099 2.647 -1.925 3.258 0.337
C4 -0.183 -0.422 -0.871 0.000 0.000 0.000 -0.052 0.084 -0.245 0.000
C5 -1.221 -1.192 -0.782 0.000 0.000 0.000 -0.008 0.048 -0.045 0.000
C6 -0.153 -1.421 0.253 0.000 0.000 0.000 0.047 -0.005 0.038 0.000
C7 -0.350 -0.927 1.649 0.000 0.000 0.000 0.005 0.005 0.066 0.000
F8 -0.783 -1.931 2.454 0.000 0.000 0.000 0.011 0.013 -0.029 0.000
F9 0.838 -0.498 2.170 0.000 0.000 0.000 -0.020 -0.006 -0.022 0.000
H10 1.449 1.392 0.396 0.000 0.000 0.000 0.002 -0.059 -0.030 0.000
H11 1.569 2.703 -0.815 0.000 0.000 0.000 -0.010 -0.004 0.002 0.000
H12 -0.029 2.258 -0.154 0.000 0.000 0.000 0.022 -0.005 -0.013 0.000
H13 -2.156 -1.539 -1.176 0.000 0.000 0.000 0.025 -0.001 0.002 0.000
H14 0.489 -2.295 0.192 0.000 0.000 0.000 -0.001 -0.009 0.000 0.000
H15 -1.062 -0.103 1.711 0.000 0.000 0.000 0.004 0.001 0.001 0.000

Sum of the work: 0.337 eV. Energy above the relaxed shape: 0.401 eV